**Computed conformers (gas phase, atoms numbered as in the SMILES, hydrogens last, machine-learned potential, ±0.1 kcal/mol)**

C[C@H](N1CNCC[C@H]1OC(F)(F)F)n1nccn1:

conformer: shape | energy above the lowest (kcal/mol)
1: C1-C2-N3-C4 -48°; C7-C8-O9-C10 -144°; C8-O9-C10-F11 -54°; C1-C2-N14-N15 -132°; C2 on N3 axial; O9 on C8 axial | 0.00
2: C1-C2-N3-C4 -55°; C7-C8-O9-C10 -151°; C8-O9-C10-F11 -178°; C1-C2-N14-N15 -138° | 2.29
3: C1-C2-N3-C4 -80°; C7-C8-O9-C10 -101°; C8-O9-C10-F11 -66°; C1-C2-N14-N15 28°; C2 on N3 equatorial; O9 on C8 equatorial | 4.19
4: C1-C2-N3-C4 94°; C7-C8-O9-C10 -150°; C8-O9-C10-F11 -60°; C1-C2-N14-N15 -141°; C2 on N3 axial; O9 on C8 axial | 4.96

C[C@H](N1CNCC[C@@H]1OC(F)(F)F)n1nccn1:

1: C1-C2-N3-C4 -61°; C7-C8-O9-C10 88°; C8-O9-C10-F11 50°; C1-C2-N14-N15 59°; C2 on N3 equatorial; O9 on C8 axial | 0.00
2: C1-C2-N3-C4 -176°; C7-C8-O9-C10 98°; C8-O9-C10-F11 65°; C1-C2-N14-N15 -122°; C2 on N3 equatorial; O9 on C8 axial | 0.95
3: C1-C2-N3-C4 86°; C7-C8-O9-C10 93°; C8-O9-C10-F11 -62°; C1-C2-N14-N15 45°; C2 on N3 equatorial; O9 on C8 axial | 1.80
4: C1-C2-N3-C4 166°; C7-C8-O9-C10 101°; C8-O9-C10-F11 -177°; C1-C2-N14-N15 -125° | 3.12
5: C1-C2-N3-C4 -180°; C7-C8-O9-C10 83°; C8-O9-C10-F11 179°; C1-C2-N14-N15 -124° | 6.29

C[C@H](/N=C/[C@]1(S(N)(=O)=O)CCC[C@@H]1C(=O)O)C(=O)c1ncsn1:

1: C1-C2-N3-C4 -58°; N3-C4-C5-S6 -20°; C4-C5-S6-N7 59°; C5-S6-N7-H29 64°; C12-C13-C14-O15 151°; hydrogen bond N7-H···N3 2.16 Å; hydrogen bond O16-H···N20 1.97 Å | 0.00
2: C1-C2-N3-C4 106°; N3-C4-C5-S6 -93°; C4-C5-S6-N7 63°; C5-S6-N7-H29 72°; C12-C13-C14-O15 -77°; hydrogen bond N7-H···N20 1.98 Å | 2.92
3: C1-C2-N3-C4 -75°; N3-C4-C5-S6 -129°; C4-C5-S6-N7 41°; C5-S6-N7-H29 -157°; C12-C13-C14-O15 -166°; hydrogen bond N7-H···O15 2.02 Å | 4.60
4: C1-C2-N3-C4 139°; N3-C4-C5-S6 -90°; C4-C5-S6-N7 71°; C5-S6-N7-H29 -84°; C12-C13-C14-O15 -18°; hydrogen bond N7-H···O18 2.05 Å; hydrogen bond O16-H···N3 1.93 Å | 5.16

C[C@H](/N=C/[C@@]1(S(N)(=O)=O)CCC[C@H]1C(=O)O)C(=O)c1ncsn1:

1: C1-C2-N3-C4 127°; N3-C4-C5-S6 39°; C4-C5-S6-N7 -63°; C5-S6-N7-H29 51°; C12-C13-C14-O15 33°; hydrogen bond N7-H···N3 2.12 Å; hydrogen bond O16-H···O18 2.11 Å | 0.00
2: C1-C2-N3-C4 125°; N3-C4-C5-S6 42°; C4-C5-S6-N7 -62°; C5-S6-N7-H29 49°; C12-C13-C14-O15 30°; hydrogen bond N7-H···N3 2.11 Å; hydrogen bond O16-H···O18 2.05 Å | 0.60
3: C1-C2-N3-C4 134°; N3-C4-C5-S6 -91°; C4-C5-S6-N7 65°; C5-S6-N7-H29 73°; C12-C13-C14-O15 91°; hydrogen bond N7-H···O18 2.02 Å | 0.75
4: C1-C2-N3-C4 -70°; N3-C4-C5-S6 99°; C4-C5-S6-N7 49°; C5-S6-N7-H29 -104°; C12-C13-C14-O15 78°; hydrogen bond N7-H···N20 2.11 Å | 2.12
5: C1-C2-N3-C4 -96°; N3-C4-C5-S6 88°; C4-C5-S6-N7 -68°; C5-S6-N7-H29 -144°; C12-C13-C14-O15 -100° | 4.04

C[C@H](/N=C\[C@]1(S(N)(=O)=O)CCC[C@H]1C(=O)O)C(=O)c1ncsn1:

1: C1-C2-N3-C4 145°; N3-C4-C5-S6 73°; C4-C5-S6-N7 29°; C5-S6-N7-H29 -74°; C12-C13-C14-O15 149°; hydrogen bond N7-H···O18 2.01 Å; hydrogen bond N7-H···O15 2.03 Å | 0.00
2: C1-C2-N3-C4 133°; N3-C4-C5-S6 -81°; C4-C5-S6-N7 -169°; C5-S6-N7-H29 139°; C12-C13-C14-O15 54°; hydrogen bond N7-H···O15 2.07 Å | 5.49
3: C1-C2-N3-C4 132°; N3-C4-C5-S6 73°; C4-C5-S6-N7 59°; C5-S6-N7-H29 -124°; C12-C13-C14-O15 31° | 5.95
4: C1-C2-N3-C4 141°; N3-C4-C5-S6 -90°; C4-C5-S6-N7 78°; C5-S6-N7-H29 90°; C12-C13-C14-O15 -149°; hydrogen bond N7-H···O15 2.21 Å | 7.50
5: C1-C2-N3-C4 122°; N3-C4-C5-S6 -71°; C4-C5-S6-N7 -141°; C5-S6-N7-H29 -84°; C12-C13-C14-O15 83°; hydrogen bond N7-H···O15 2.15 Å | 8.08

C[C@H](/N=C/c1c[nH]nn1)Oc1cccc(Cl)c1:

1: C1-C2-N3-C4 -110°; N3-C4-C5-C6 1°; C1-C2-O10-C11 -159°; C2-O10-C11-C12 171° | 0.00
2: C1-C2-N3-C4 -109°; N3-C4-C5-C6 1°; C1-C2-O10-C11 -161°; C2-O10-C11-C12 172° | 0.00
3: C1-C2-N3-C4 -110°; N3-C4-C5-C6 -1°; C1-C2-O10-C11 -160°; C2-O10-C11-C12 -10° | 0.16